Bond dissociation enthalpies, calculated (gas phase, 298.15 K, ±2 kJ/mol)

**CS(=O)(=O)C1CC(=O)N1**

{"bond": "N-H", "radicals_formed": "CS(=O)(=O)C1CC(=O)[N]1 + [H]", "bond_dissociation_enthalpy_kj_per_mol": 454.5}
{"bond": "C-H", "radicals_formed": "[CH2]S(=O)(=O)C1CC(=O)N1 + [H]", "bond_dissociation_enthalpy_kj_per_mol": 436.1}
{"bond": "C-H", "radicals_formed": "CS(=O)(=O)C1[CH]C(=O)N1 + [H]", "bond_dissociation_enthalpy_kj_per_mol": 421.8}
{"bond": "C-H", "radicals_formed": "CS(=O)(=O)[C]1CC(=O)N1 + [H]", "bond_dissociation_enthalpy_kj_per_mol": 405.0}
{"bond": "C-S", "radicals_formed": "[CH3] + O=C1CC([S](=O)=O)N1", "bond_dissociation_enthalpy_kj_per_mol": 300.9}
{"bond": "C-S", "radicals_formed": "C[S](=O)=O + O=C1C[CH]N1", "bond_dissociation_enthalpy_kj_per_mol": 286.4}

**CS(=O)(=O)C1CNC1=O**

{"bond": "N-H", "radicals_formed": "CS(=O)(=O)C1C[N]C1=O + [H]", "bond_dissociation_enthalpy_kj_per_mol": 459.6}
{"bond": "C-H", "radicals_formed": "[CH2]S(=O)(=O)C1CNC1=O + [H]", "bond_dissociation_enthalpy_kj_per_mol": 437.4}
{"bond": "C-H", "radicals_formed": "CS(=O)(=O)[C]1CNC1=O + [H]", "bond_dissociation_enthalpy_kj_per_mol": 432.1}
{"bond": "C-H", "radicals_formed": "CS(=O)(=O)C1[CH]NC1=O + [H]", "bond_dissociation_enthalpy_kj_per_mol": 414.1}
{"bond": "C-S", "radicals_formed": "[CH3] + O=C1NCC1[S](=O)=O", "bond_dissociation_enthalpy_kj_per_mol": 315.2}
{"bond": "C-S", "radicals_formed": "C[S](=O)=O + O=C1[CH]CN1", "bond_dissociation_enthalpy_kj_per_mol": 301.3}

**CS(=O)(=O)C1NC(=O)C1c1ccccc1**

{"bond": "C-H", "radicals_formed": "CS(=O)(=O)C1NC(=O)C1c1cc[c]cc1 + [H]", "bond_dissociation_enthalpy_kj_per_mol": 472.9}
{"bond": "C-H", "radicals_formed": "CS(=O)(=O)C1NC(=O)C1c1[c]cccc1 + [H]", "bond_dissociation_enthalpy_kj_per_mol": 472.8}
{"bond": "C-H", "radicals_formed": "CS(=O)(=O)C1NC(=O)C1c1c[c]ccc1 + [H]", "bond_dissociation_enthalpy_kj_per_mol": 472.3}
{"bond": "N-H", "radicals_formed": "CS(=O)(=O)C1[N]C(=O)C1c1ccccc1 + [H]", "bond_dissociation_enthalpy_kj_per_mol": 453.6}
{"bond": "C-H", "radicals_formed": "[CH2]S(=O)(=O)C1NC(=O)C1c1ccccc1 + [H]", "bond_dissociation_enthalpy_kj_per_mol": 436.1}
{"bond": "C-C", "radicals_formed": "CS(=O)(=O)C1[CH]C(=O)N1 + [c]1ccccc1", "bond_dissociation_enthalpy_kj_per_mol": 435.5}
{"bond": "C-H", "radicals_formed": "CS(=O)(=O)[C]1NC(=O)C1c1ccccc1 + [H]", "bond_dissociation_enthalpy_kj_per_mol": 401.9}
{"bond": "C-H", "radicals_formed": "CS(=O)(=O)C1NC(=O)[C]1c1ccccc1 + [H]", "bond_dissociation_enthalpy_kj_per_mol": 353.3}
{"bond": "C-S", "radicals_formed": "[CH3] + O=C1NC([S](=O)=O)C1c1ccccc1", "bond_dissociation_enthalpy_kj_per_mol": 301.5}
{"bond": "C-S", "radicals_formed": "C[S](=O)=O + O=C1N[CH]C1c1ccccc1", "bond_dissociation_enthalpy_kj_per_mol": 291.0}